**Bond strengths, computed (isolated molecules, 298.15 K, ±1.8 kJ/mol)**

C=CNC([SiH3])C=C

bond: radicals formed | bond dissociation enthalpy (kJ/mol)
- C-N: [CH]=C (vinyl radical) + C=CC([NH])[SiH3] | 401
- C-N: C=C[NH] + C=C[CH][SiH3] | 224
- C-Si: C=C[CH]NC=C + [SiH3] | 255
- C-C: C=CN[CH][SiH3] + [CH]=C (vinyl radical) | 357
- C-H: [CH]=CNC([SiH3])C=C + [H] (hydrogen atom) | 472
- C-H: C=[C]NC([SiH3])C=C + [H] (hydrogen atom) | 448
- N-H: C=C[N]C([SiH3])C=C + [H] (hydrogen atom) | 349
- C-H: C=CN[C]([SiH3])C=C + [H] (hydrogen atom) | 317
- Si-H: C=CNC([SiH2])C=C + [H] (hydrogen atom) | 387
- C-H: C=[C]C([SiH3])NC=C + [H] (hydrogen atom) | 451
- C-H: [CH]=CC([SiH3])NC=C + [H] (hydrogen atom) | 467

N#CC=CO

- C-C: [C]#N + [CH]=CO | 572
- C-O: [CH]=CC#N + [OH] (hydroxyl radical) | 483
- C-H: N#C[C]=CO + [H] (hydrogen atom) | 464
- C-H: N#CC=[C]O + [H] (hydrogen atom) | 474
- O-H: N#CC=C[O] + [H] (hydrogen atom) | 365